**Computed bond dissociation enthalpies (isolated molecules, 298.15 K, ±0.5 kcal/mol)**

CC(=O)N=CC#N:

| bond | radicals formed | bond dissociation enthalpy (kcal/mol) |
| --- | --- | --- |
| C-C | [CH3] + N#CC=N[C]=O | 64.9 |
| C-N | C[C]=O + [N]=CC#N | 77.5 |
| C-H | [CH2]C(=O)N=CC#N + [H] | 96.7 |
| C-H | CC(=O)N=[C]C#N + [H] | 97.1 |
| C-C | [CH]=NC(C)=O + [C]#N | 114.1 |

CC(=O)N=CC(C)(C)C:

| bond | radicals formed | bond dissociation enthalpy (kcal/mol) |
| --- | --- | --- |
| C-C | C[C](C)C=NC(C)=O + [CH3] | 73.1 |
| C-C | [CH3] + CC(C)(C)C=N[C]=O | 73.8 |
| C-N | C[C]=O + CC(C)(C)C=[N] | 76.2 |
| C-C | [CH]=NC(C)=O + C[C](C)C | 89.8 |
| C-H | [CH2]C(=O)N=CC(C)(C)C + [H] | 96.9 |
| C-H | CC(=O)N=[C]C(C)(C)C + [H] | 97.8 |
| C-H | [CH2]C(C)(C)C=NC(C)=O + [H] | 102.2 |

CC(=O)N=CC1CC1:

| bond | radicals formed | bond dissociation enthalpy (kcal/mol) |
| --- | --- | --- |
| C-C | [CH3] + O=[C]N=CC1CC1 | 74.1 |
| C-N | C[C]=O + [N]=CC1CC1 | 78.0 |
| C-H | [CH2]C(=O)N=CC1CC1 + [H] | 96.8 |
| C-H | CC(=O)N=[C]C1CC1 + [H] | 98.4 |
| C-H | CC(=O)N=C[C]1CC1 + [H] | 100.1 |
| C-C | [CH]=NC(C)=O + [CH]1CC1 | 103.4 |
| C-H | CC(=O)N=CC1[CH]C1 + [H] | 109.8 |